Proton affinities of C=Cc1cccnc1C(=O)O, computed (isolated molecules, 298.15 K, ±0.5 kcal/mol)

ion formed: atom; proton affinity (kcal/mol)
C=Cc1cccnc1C(O)=[OH+]: O; 204.8